Computed bonds broken and formed (gas phase, 298.15 K, bond dissociation enthalpies in kcal/mol, ±0.5 kcal/mol)

C=CCNCC(=O)O + BrBr (bromine) -> O=C(O)Br + C=CCNCBr; broken C-C in C=CCNCC(=O)O 84.8, Br-Br in BrBr (bromine) 46.0; formed C-Br in O=C(O)Br 68.8, C-Br in C=CCNCBr 69.2; ΔH 130.8 - 138.0 = -7.2 kcal/mol

CC(=O)CNCC(=O)O + ClCl (chlorine) -> CC(=O)CCl + O=C(O)CNCl; broken C-N in CC(=O)CNCC(=O)O 77.6, Cl-Cl in ClCl (chlorine) 57.8; formed C-Cl in CC(=O)CCl 76.2, N-Cl in O=C(O)CNCl 58.9; ΔH 135.4 - 135.1 = 0.3 kcal/mol

CC(C)NCC(=O)O + Cl (hydrogen chloride) -> CC(Cl)NCC(=O)O + C (methane); broken C-C in CC(C)NCC(=O)O 83.6, Cl-H in Cl (hydrogen chloride) 103.0; formed C-Cl in CC(Cl)NCC(=O)O 83.8, C-H in C (methane) 104.7; ΔH 186.6 - 188.5 = -1.9 kcal/mol

CCNCC(=O)O + BrBr (bromine) -> O=C(O)Br + CCNCBr; broken C-C in CCNCC(=O)O 85.2, Br-Br in BrBr (bromine) 46.0; formed C-Br in O=C(O)Br 68.8, C-Br in CCNCBr 68.9; ΔH 131.2 - 137.7 = -6.5 kcal/mol

COC(=O)NCC(=O)O + N (ammonia) -> CN (methylamine) + O=C(O)CNC(=O)O; broken C-O in COC(=O)NCC(=O)O 88.2, N-H in N (ammonia) 107.2; formed C-N in CN (methylamine) 84.2, O-H in O=C(O)CNC(=O)O 110.8; ΔH 195.4 - 195.0 = 0.4 kcal/mol

COCNCC(=O)O + C (methane) -> COCNC(C)C(=O)O + [H][H] (hydrogen); broken C-H in COCNCC(=O)O 80.2, C-H in C (methane) 104.7; formed C-C in COCNC(C)C(=O)O 70.3, H-H in [H][H] (hydrogen) 104.1; ΔH 184.9 - 174.4 = 10.5 kcal/mol

CSNCC(=O)O + C (methane) -> CSNC(C)C(=O)O + [H][H] (hydrogen); broken C-H in CSNCC(=O)O 81.1, C-H in C (methane) 104.7; formed C-C in CSNC(C)C(=O)O 71.1, H-H in [H][H] (hydrogen) 104.1; ΔH 185.8 - 175.2 = 10.6 kcal/mol

NNCC(=O)O + N (ammonia) -> NCNN + O=CO (formic acid); broken C-C in NNCC(=O)O 86.6, N-H in N (ammonia) 107.2; formed C-N in NCNN 81.6, C-H in O=CO (formic acid) 98.4; ΔH 193.8 - 180.0 = 13.8 kcal/mol